Calculated tautomers (isolated molecules, 298.15 K, machine-learned potential, ±0.02 eV):

tautomer A: tautomer B | ΔH (A to B) (eV) | ΔG (A to B) (eV)
- C=CC(OCC=CC#CC)=[N+]([O-])O: C=CC(OCC=CC#CC)[N+](=O)[O-] | -0.505 | -0.472
- N=C(O)c1ccnc(Br)c1C(=O)O: NC(=O)c1ccnc(Br)c1C(=O)O | -0.547 | -0.554